# Tautomers, computed (isolated molecules, 298.15 K, ±0.8 kcal/mol)

tautomer A: tautomer B; ΔH (A to B) (kcal/mol); ΔG (A to B) (kcal/mol); B at equilibrium (%)
- COC(=O)c1cccc(C(O)=NCN(C)C)c1: COC(=O)c1cccc(C(=O)NCN(C)C)c1; -8.5; -9.1; >99
- C=C(O)NCN=C(O)c1cccc(C(=O)OC)c1: COC(=O)c1cccc(C(=O)NCNC(C)=O)c1; -38.2; -39.4; >99
- COC(=O)c1cccc(C(O)=NCNC(C)=O)c1: COC(=O)c1cccc(C(=O)NCNC(C)=O)c1; -10.2; -11.1; >99
- C=C(O)NCNC(=O)c1cccc(C(=O)OC)c1: COC(=O)c1cccc(C(=O)NCNC(C)=O)c1; -26.9; -27.9; >99
- COC(=O)c1cccc(C(=O)NCN=C(C)O)c1: COC(=O)c1cccc(C(=O)NCNC(C)=O)c1; -15.8; -15.2; >99
- COC(=O)c1cccc(C(O)=NCS(C)(=O)=O)c1: COC(=O)c1cccc(C(=O)NCS(C)(=O)=O)c1; -10.2; -10.9; >99